Reaction thermochemistry (computed, isolated molecules, 298.15 K, ±0.6 kcal/mol)

reaction	type	ΔH (kcal/mol)	ΔG (kcal/mol)
C#CC1(Cl)CNC(=O)C1 + Cl -> C#CC1CNC(=O)C1 + ClCl	reverse of the chlorination of a saturated carbon	26.9	26.3
C#CN1C(=O)CC(F)C1Cl + Cl -> C#CN1CC(F)CC1=O + ClCl	reverse of the chlorination of a saturated carbon	30.0	29.3
C=CN1CC(O)CC1=O -> C#CN1CC(O)CC1=O + [H][H]	reverse of the hydrogenation of the C#C bond to C=C	51.9	42.5
C#CN1CC(Cl)CC1=O + Cl -> C#CN1CCCC1=O + ClCl	reverse of the chlorination of a saturated carbon	28.5	28.0
CN1CC(C(Br)CBr)CC1=O -> C=CC1CC(=O)N(C)C1 + BrBr	reverse of the addition of bromine to the C=C bond	29.2	17.4
NN1CC(C2CC=CCC2)CC1=O -> C=CC1CC(=O)N(N)C1 + C=CC=C	reverse of the Diels-Alder reaction with 1,3-butadiene	40.1	25.1
O=C1CC(CCCl)CN1O -> C=CC1CC(=O)N(O)C1 + Cl	reverse of the addition of hydrogen chloride to the C=C bond	14.7	3.9
CC1CC(=O)N(C(Br)CBr)C1 -> C=CN1CC(C)CC1=O + BrBr	reverse of the addition of bromine to the C=C bond	26.7	15.2